Relaxed molecules: calculated positions (Å); atoms in the order of the SMILES, hydrogens last

{"atoms": ["C", "O", "C", "C", "C", "C", "N", "O", "H", "H", "H", "H", "H", "H", "H", "H", "H", "H", "H"],
 "positions": [[0.68, 2.37, -1.22], [-0.11, 1.29, -0.8], [0.02, 1.05, 0.58], [-0.8, -0.17, 0.94], [-0.28, -1.4, 0.25], [-0.94, -1.87, -1.01], [0.71, -2.09, 0.67], [1.26, -1.54, 1.85], [0.4, 3.29, -0.7], [1.74, 2.18, -1.04], [0.52, 2.5, -2.29], [-0.33, 1.92, 1.15], [1.08, 0.89, 0.84], [-0.76, -0.31, 2.02], [-1.83, 0.0, 0.65], [-0.93, -1.06, -1.74], [-1.98, -2.13, -0.81], [-0.42, -2.74, -1.4], [1.95, -2.17, 2.05]]}

Bonds of each atom but hydrogen, with their lengths:
C1: O2 1.40, H9 1.09, H10 1.09, H11 1.09
O2: C1 1.40, C3 1.41
C3: O2 1.41, C4 1.51, H12 1.10, H13 1.10
C4: C3 1.51, C5 1.50, H14 1.09, H15 1.08
C5: C4 1.50, C6 1.50, N7 1.28
C6: C5 1.50, H16 1.09, H17 1.09, H18 1.09
N7: C5 1.28, O8 1.41
O8: N7 1.41, H19 0.96

Double bond: C5=N7

C5=N7 Z: C4 and O8 on the same side

SMILES: COCC/C(C)=N\O

---

{"atoms": ["C", "C", "C", "C", "F", "O", "C", "C", "C", "O", "C", "H", "H", "H", "H", "H", "H", "H", "H", "H", "H", "H", "H", "H"],
 "positions": [[-0.51, 0.56, 2.54], [-1.29, 0.39, 1.48], [-1.3, 1.31, 0.3], [-2.55, 2.16, 0.31], [-2.49, 3.11, -0.69], [-1.35, 0.58, -0.92], [-0.19, 0.02, -1.35], [1.01, 0.04, -0.77], [2.18, -0.63, -1.42], [2.75, -1.66, -0.63], [1.88, -2.77, -0.5], [-0.56, -0.1, 3.39], [0.2, 1.37, 2.59], [-2.0, -0.44, 1.44], [-0.43, 1.97, 0.31], [-2.63, 2.68, 1.27], [-3.43, 1.55, 0.14], [-0.35, -0.49, -2.29], [1.18, 0.51, 0.18], [1.89, -1.02, -2.4], [3.0, 0.08, -1.57], [0.96, -2.51, 0.03], [2.42, -3.53, 0.06], [1.61, -3.18, -1.48]]}

Bonds of each atom but hydrogen, with their lengths:
C1: C2 1.33, H12 1.08, H13 1.08
C2: C1 1.33, C3 1.50, H14 1.09
C3: C2 1.50, C4 1.51, O6 1.42, H15 1.09
C4: C3 1.51, F5 1.38, H16 1.09, H17 1.08
F5: C4 1.38
O6: C3 1.42, C7 1.36
C7: O6 1.36, C8 1.33, H18 1.08
C8: C7 1.33, C9 1.50, H19 1.07
C9: C8 1.50, O10 1.42, H20 1.09, H21 1.09
O10: C9 1.42, C11 1.42
C11: O10 1.42, H22 1.09, H23 1.09, H24 1.10

Double bonds: C1=C2, C7=C8

C3 [C@H]: H15, C4, O6 anticlockwise seen from C2
C7=C8 E: O6 and C9 on opposite sides

SMILES: C=C[C@H](CF)O/C=C/COC